Computed isomers of C8H11NO2S (gas phase, 298.15 K, machine-learned potential, ±0.2 kcal/mol)

isomer: enthalpy above the lowest of these (kcal/mol)
- C=C[C@@H](C=O)S/C=C/NC(C)=O: 3.2
- C=C[C@@H](C=O)S/C=C\NC(C)=O: 0.0